Computed positions (Å) and forces (kJ/mol/Å, ±0.9), distorted molecules. Atoms in the order of the SMILES, hydrogens last

**COC(CCl)(CC(F)(F)F)OC**

Energy above the relaxed shape: 98.3 kJ/mol

| atom | x (Å) | y (Å) | z (Å) | Fx (kJ/mol/Å) | Fy (kJ/mol/Å) | Fz (kJ/mol/Å) |
| --- | --- | --- | --- | --- | --- | --- |
| C1 | -1.853 | 1.733 | 0.079 | -5.0 | -1.2 | 2.3 |
| O2 | -1.227 | 0.589 | 0.644 | 1.1 | -0.3 | -0.1 |
| C3 | 0.023 | 0.256 | 0.101 | -20.2 | 28.0 | -22.3 |
| C4 | 0.997 | 1.433 | 0.081 | -132.5 | 281.0 | -206.7 |
| Cl5 | 1.207 | 2.155 | 1.689 | -4.8 | -4.3 | -21.1 |
| C6 | 0.464 | -0.904 | 0.997 | 4.9 | 0.1 | 2.6 |
| C7 | 1.756 | -1.601 | 0.659 | 1.9 | -3.7 | -2.3 |
| F8 | 1.771 | -2.124 | -0.572 | -0.2 | 1.3 | 4.1 |
| F9 | 2.823 | -0.797 | 0.756 | -1.4 | 1.4 | -1.2 |
| F10 | 1.955 | -2.614 | 1.515 | -0.4 | 1.1 | -0.4 |
| O11 | -0.066 | -0.069 | -1.261 | -0.2 | -4.9 | 0.2 |
| C12 | -0.973 | -1.113 | -1.591 | 2.7 | -1.0 | 2.8 |
| H13 | -1.382 | 2.650 | 0.432 | -1.7 | 0.3 | 0.0 |
| H14 | -1.830 | 1.698 | -1.010 | 0.0 | 0.3 | 0.0 |
| H15 | -2.883 | 1.709 | 0.420 | -0.7 | -2.1 | 0.7 |
| H16 | 1.969 | 1.110 | -0.271 | -5.3 | 21.6 | -18.0 |
| H17 | 0.498 | 2.430 | -0.783 | 163.5 | -320.7 | 262.2 |
| H18 | 0.558 | -0.528 | 2.014 | -0.1 | -0.7 | -0.3 |
| H19 | -0.322 | -1.658 | 0.998 | 0.2 | 3.5 | -1.5 |
| H20 | -0.600 | -2.083 | -1.264 | -1.2 | -0.1 | -1.2 |
| H21 | -1.955 | -0.931 | -1.156 | -0.2 | 0.2 | 0.2 |
| H22 | -1.046 | -1.111 | -2.674 | -0.4 | 0.1 | 0.1 |

**CC#Cc1ccc(-c2ccc(N)cc2)s1**

Energy above the relaxed shape: 103.8 kJ/mol

| atom | x (Å) | y (Å) | z (Å) | Fx (kJ/mol/Å) | Fy (kJ/mol/Å) | Fz (kJ/mol/Å) |
| --- | --- | --- | --- | --- | --- | --- |
| C1 | -3.665 | 4.268 | 3.213 | 2.5 | -3.3 | 0.8 |
| C2 | -3.033 | 3.324 | 2.299 | -2.3 | 3.0 | 2.3 |
| C3 | -2.512 | 2.541 | 1.539 | -69.5 | 33.6 | -25.7 |
| C4 | -1.880 | 1.619 | 0.671 | -33.4 | 70.6 | 89.4 |
| C5 | -2.289 | 1.182 | -0.565 | 15.3 | 29.7 | 75.4 |
| C6 | -1.394 | 0.253 | -1.145 | 93.1 | 2.5 | 112.8 |
| C7 | -0.304 | -0.020 | -0.355 | 31.5 | 53.0 | 125.8 |
| C8 | 0.812 | -0.925 | -0.629 | -8.2 | 31.0 | 39.0 |
| C9 | 0.642 | -2.032 | -1.466 | -7.5 | -6.0 | -4.7 |
| C10 | 1.692 | -2.891 | -1.744 | 3.6 | 1.1 | 0.9 |
| C11 | 2.954 | -2.678 | -1.182 | -0.7 | -1.1 | -2.9 |
| N12 | 3.994 | -3.581 | -1.405 | -2.8 | -1.0 | -1.1 |
| C13 | 3.130 | -1.580 | -0.339 | -3.1 | 4.8 | 1.3 |
| C14 | 2.077 | -0.720 | -0.071 | 6.3 | -0.5 | 1.5 |
| S15 | -0.407 | 1.046 | 1.415 | -34.6 | -217.1 | -429.1 |
| H16 | -3.693 | 5.266 | 2.780 | -0.1 | 1.6 | -0.9 |
| H17 | -3.112 | 4.318 | 4.148 | -0.2 | 1.6 | 2.9 |
| H18 | -4.686 | 3.964 | 3.436 | -0.1 | 0.1 | 0.0 |
| H19 | -3.198 | 1.532 | -1.031 | 2.8 | 3.6 | 9.1 |
| H20 | -1.530 | -0.182 | -2.124 | 10.0 | -3.5 | 1.7 |
| H21 | -0.332 | -2.233 | -1.893 | 1.1 | -1.2 | 1.2 |
| H22 | 1.532 | -3.748 | -2.385 | -1.0 | -0.3 | -0.9 |
| H23 | 4.913 | -3.195 | -1.276 | 1.9 | 0.9 | 0.3 |
| H24 | 3.927 | -4.088 | -2.272 | -0.1 | 0.3 | 0.9 |
| H25 | 4.099 | -1.399 | 0.108 | 0.4 | -0.3 | 0.2 |
| H26 | 2.245 | 0.137 | 0.570 | -5.0 | -2.7 | -0.3 |